Bonds broken and formed (computed, gas phase, 298.15 K, bond dissociation enthalpies in kJ/mol, ±1.8 kJ/mol):

COC=[N+]=[N-] + chlorine (ClCl) → hydrogen chloride (Cl) + [N-]=[N+]=COCCl
Broken: H-C in COC=[N+]=[N-] 410, Cl-Cl in chlorine (ClCl) 242
Formed: H-Cl in hydrogen chloride (Cl) 431, C-Cl in [N-]=[N+]=COCCl 350
ΔH = 652 - 781 = -129 kJ/mol